# Computed reaction enthalpies from bond strengths (gas phase, 298.15 K, bond dissociation enthalpies in kJ/mol, machine-learned potential, ±1.9 kJ/mol)

N#CCCC1CC1 + hydrogen chloride (Cl) → chloromethylcyclopropane (ClCC1CC1) + acetonitrile (CC#N); broken C-C in N#CCCC1CC1 338.8, Cl-H in hydrogen chloride (Cl) 431.1; formed C-Cl in chloromethylcyclopropane (ClCC1CC1) 344.1, C-H in acetonitrile (CC#N) 403.1; ΔH 769.9 - 747.2 = 22.7 kJ/mol